Computed conformers (gas phase, atoms numbered as in the SMILES, hydrogens last, machine-learned potential, ±0.4 kJ/mol):

CC(=O)[C@H]1O[C@@H]1C#N:

| conformer | shape | relative energy (kJ/mol) |
| --- | --- | --- |
| 1 | C1-C2-C4-O5 -12° | 0.0 |
| 2 | C1-C2-C4-O5 148° | 3.5 |

CC(=O)[C@H]1O[C@H]1C(F)(F)F:

| conformer | shape | relative energy (kJ/mol) |
| --- | --- | --- |
| 1 | C1-C2-C4-O5 21°; O5-C6-C7-F8 -75° | 0.0 |
| 2 | C1-C2-C4-O5 -155°; O5-C6-C7-F8 44° | 9.7 |